Geometry, calculated (gas phase, Å, at the energy minimum):

**CCc1nc(NO)n(C(C)(C)C)n1, C8H16N4O**

Rotational constants (GHz): 1.197, 0.588, 0.453

29
C8H16N4O
C 0.31 3.81 1.72
C 1.16 3.02 0.74
C 0.72 1.60 0.65
N 0.73 0.75 1.71
C 0.26 -0.37 1.19
N 0.04 -1.53 1.96
O 1.01 -2.53 1.59
N -0.04 -0.22 -0.11
C -0.50 -1.17 -1.15
C -1.51 -2.14 -0.56
C -1.19 -0.37 -2.25
C 0.71 -1.90 -1.72
N 0.29 1.05 -0.48
H 0.67 4.83 1.81
H -0.73 3.85 1.39
H 0.34 3.35 2.71
H 2.20 3.04 1.05
H 1.11 3.45 -0.26
H 0.30 -1.26 2.90
H 0.48 -3.33 1.55
H -1.07 -2.80 0.18
H -2.34 -1.61 -0.10
H -1.90 -2.76 -1.37
H -2.03 0.20 -1.85
H -0.50 0.33 -2.73
H -1.57 -1.06 -3.00
H 0.40 -2.58 -2.51
H 1.22 -2.46 -0.94
H 1.41 -1.18 -2.14

**C[C@]1(O[C@]23CCSC[C@]2(S)CCN3)CCCNCC1, C14H26N2OS2**

Rotational constants (GHz): 0.559, 0.239, 0.213

45
C14H26N2OS2
C 2.03 -1.18 0.40
C 0.54 -1.07 0.12
O -0.02 0.25 0.33
C 0.66 1.47 0.05
C 1.66 1.81 1.14
C 1.00 1.69 2.51
S -0.42 2.79 2.74
C -1.37 2.44 1.23
C -0.49 2.51 -0.01
S 0.13 4.21 -0.28
C -1.14 2.13 -1.34
C 0.08 1.75 -2.21
N 1.21 1.45 -1.29
C -0.22 -1.93 1.15
C -0.40 -3.39 0.75
C -1.48 -3.62 -0.35
N -2.06 -2.43 -0.95
C -1.16 -1.65 -1.78
C 0.29 -1.55 -1.31
H 2.61 -0.60 -0.30
H 2.32 -2.23 0.30
H 2.26 -0.88 1.42
H 2.53 1.15 1.10
H 2.02 2.82 0.99
H 1.69 1.97 3.30
H 0.68 0.66 2.69
H -2.16 3.19 1.20
H -1.82 1.45 1.30
H 0.41 4.48 1.01
H -1.72 2.94 -1.77
H -1.79 1.27 -1.18
H -0.14 0.88 -2.83
H 0.36 2.57 -2.88
H 1.89 2.19 -1.36
H 0.31 -1.88 2.10
H -1.20 -1.47 1.32
H 0.56 -3.80 0.42
H -0.67 -3.97 1.64
H -2.30 -4.19 0.08
H -1.07 -4.22 -1.16
H -2.46 -1.84 -0.23
H -1.59 -0.65 -1.88
H -1.15 -2.09 -2.78
H 0.84 -0.89 -1.99
H 0.76 -2.53 -1.41

**C[C@]1(O[C@]23CCSC[C@@]2(S)CCN3)CCCNCC1, C14H26N2OS2**

Rotational constants (GHz): 0.549, 0.217, 0.191

45
C14H26N2OS2
C -0.22 -1.14 1.68
C -0.73 -0.71 0.32
O 0.29 -0.11 -0.54
C 1.38 0.66 -0.12
C 0.99 1.94 0.64
C 0.23 2.96 -0.19
S 1.26 3.63 -1.52
C 1.58 2.04 -2.32
C 2.21 1.00 -1.40
S 2.51 -0.51 -2.39
C 3.57 1.36 -0.81
C 3.64 0.55 0.51
N 2.33 -0.09 0.72
C -1.89 0.28 0.40
C -3.18 -0.19 1.07
C -3.77 -1.49 0.56
N -2.99 -2.63 1.02
C -1.89 -3.06 0.15
C -1.13 -1.93 -0.53
H -1.05 -1.61 2.21
H 0.58 -1.87 1.59
H 0.15 -0.31 2.27
H 1.90 2.40 1.03
H 0.41 1.64 1.50
H -0.66 2.53 -0.63
H -0.06 3.81 0.42
H 2.24 2.25 -3.16
H 0.65 1.65 -2.72
H 1.23 -0.86 -2.55
H 3.60 2.43 -0.62
H 4.38 1.12 -1.50
H 4.41 -0.22 0.47
H 3.88 1.20 1.35
H 2.37 -1.01 0.31
H -1.56 1.18 0.92
H -2.12 0.58 -0.63
H -3.02 -0.30 2.15
H -3.92 0.61 0.94
H -3.89 -1.46 -0.53
H -4.77 -1.60 0.98
H -3.59 -3.42 1.19
H -1.20 -3.64 0.76
H -2.24 -3.72 -0.66
H -1.69 -1.56 -1.40
H -0.21 -2.36 -0.93